## Conformers (computed, gas phase, atoms numbered as in the SMILES, hydrogens last, ±0.4 kJ/mol)

### CC(=O)N[C@H]1CC[C@H](C)C[C@H]1S

| conformer | shape | relative energy (kJ/mol) |
| --- | --- | --- |
| 1 | C1-C2-N4-C5 -175°; C2-N4-C5-C6 81°; C10-C11-S12-H29 60°; N4 on C5 equatorial; C9 on C8 equatorial; S12 on C11 axial | 0.00 |
| 2 | C1-C2-N4-C5 169°; C2-N4-C5-C6 77°; C10-C11-S12-H29 175°; N4 on C5 axial; C9 on C8 axial; S12 on C11 equatorial | 12.01 |
| 3 | C1-C2-N4-C5 171°; C2-N4-C5-C6 79°; C10-C11-S12-H29 -54°; N4 on C5 axial; C9 on C8 axial; S12 on C11 equatorial | 14.59 |
| 4 | C1-C2-N4-C5 171°; C2-N4-C5-C6 79°; C10-C11-S12-H29 -54°; N4 on C5 axial; C9 on C8 axial; S12 on C11 equatorial | 15.30 |
| 5 | C1-C2-N4-C5 -179°; C2-N4-C5-C6 -40°; C10-C11-S12-H29 121°; N4 on C5 equatorial; C9 on C8 equatorial; S12 on C11 axial | 22.60 |

### CC(=O)N[C@H]1CC[C@H](C)C[C@@H]1S

| conformer | shape | relative energy (kJ/mol) |
| --- | --- | --- |
| 1 | C1-C2-N4-C5 173°; C2-N4-C5-C6 75°; C10-C11-S12-H29 -69°; N4 on C5 equatorial; C9 on C8 equatorial; S12 on C11 equatorial | 0.00 |
| 2 | C1-C2-N4-C5 172°; C2-N4-C5-C6 78°; C10-C11-S12-H29 61°; N4 on C5 equatorial; C9 on C8 equatorial; S12 on C11 equatorial | 2.70 |
| 3 | C1-C2-N4-C5 -178°; C2-N4-C5-C6 -66°; C10-C11-S12-H29 167°; N4 on C5 equatorial; C9 on C8 equatorial; S12 on C11 equatorial | 3.08 |
| 4 | C1-C2-N4-C5 -170°; C2-N4-C5-C6 -68°; C10-C11-S12-H29 45°; N4 on C5 equatorial; C9 on C8 equatorial; S12 on C11 equatorial | 6.10 |
| 5 | C1-C2-N4-C5 1°; C2-N4-C5-C6 123°; C10-C11-S12-H29 178°; N4 on C5 equatorial; C9 on C8 equatorial; S12 on C11 equatorial | 9.08 |